## Enthalpies of isomers (computed, isolated molecules, 298.15 K, machine-learned potential, ±0.9 kJ/mol)

### C6H10O2S

isomer: ΔH relative to the lowest isomer listed (kJ/mol)
C[S@](=O)[C@H]1CCCC1=O: 0.0
C[S@](=O)[C@@H]1CCCC1=O: 0.8

### C10H19F3N4O3

NC(=O)[C@H]1CCCNN([C@H](CCO)NOC(F)(F)F)C1: 0.0
NC(=O)[C@H]1CCCNN([C@@H](CCO)NOC(F)(F)F)C1: 14.4

### C10H15NO3S

COc1ccc([C@](N)(O)C[S@@](C)=O)cc1: 0.3
COc1ccc([C@](N)(O)C[S@](C)=O)cc1: 0.0

### C5H5ClO4

O=C1O[C@H](C(=O)O)C[C@H]1Cl: 0.0
O=C(O)[C@H]1C[C@@H](Cl)C(=O)O1: 1.8